Deprotonation enthalpies (computed, isolated molecules, 298.15 K, ±3 kJ/mol)

O=C(O)c1c[nH]c2cc(-c3ccccc3)ccc12:

ion formed: atom | deprotonation enthalpy (kJ/mol)
O=C(O)c1c[n-]c2cc(-c3ccccc3)ccc12: N | 1395
O=C([O-])c1c[nH]c2cc(-c3ccccc3)ccc12: O | 1431

O=C(O)c1c[nH]c2cc(C3CC3)ccc12:

O=C(O)c1c[n-]c2cc(C3CC3)ccc12: N | 1409
O=C([O-])c1c[nH]c2cc(C3CC3)ccc12: O | 1440